## Calculated electron affinities of radicals (isolated molecules, 298.15 K, machine-learned potential, ±0.02 eV)

radical	anion	electron affinity (eV)
[CH2]C(=O)C(O)c1ccc(C#N)cc1	[CH2-]C(=O)C(O)c1ccc(C#N)cc1	2.797
CC(=O)[C](O)c1ccc(C#N)cc1	CC(=O)[C-](O)c1ccc(C#N)cc1	2.342
CC(=O)C([O])c1ccc(C#N)cc1	CC(=O)C([O-])c1ccc(C#N)cc1	3.073
[CH2]C(=O)C(O)c1ccc(C(F)(F)F)cc1	[CH2-]C(=O)C(O)c1ccc(C(F)(F)F)cc1	2.688
CC(=O)[C](O)c1ccc(C(F)(F)F)cc1	CC(=O)[C-](O)c1ccc(C(F)(F)F)cc1	2.160
CC(=O)C([O])c1ccc(C(F)(F)F)cc1	CC(=O)C([O-])c1ccc(C(F)(F)F)cc1	2.949
[CH2]C(=O)C(O)c1ccc(C)cc1	[CH2-]C(=O)C(O)c1ccc(C)cc1	2.384
CC(=O)[C](O)c1ccc(C)cc1	CC(=O)[C-](O)c1ccc(C)cc1	1.655
CC(=O)C([O])c1ccc(C)cc1	CC(=O)C([O-])c1ccc(C)cc1	2.597
[CH2]C(=O)C(O)c1ccc(N)cc1	[CH2-]C(=O)C(O)c1ccc(N)cc1	2.308
CC(=O)[C](O)c1ccc(N)cc1	CC(=O)[C-](O)c1ccc(N)cc1	1.489
CC(=O)C([O])c1ccc(N)cc1	CC(=O)C([O-])c1ccc(N)cc1	2.527
CC(=O)C(O)c1ccc([NH])cc1	CC(=O)C(O)c1ccc([NH-])cc1	1.960
[CH2]C(=O)C(O)c1ccccc1	[CH2-]C(=O)C(O)c1ccccc1	2.417
CC(=O)[C](O)c1ccccc1	CC(=O)[C-](O)c1ccccc1	1.722
CC(=O)C([O])c1ccccc1	CC(=O)C([O-])c1ccccc1	2.637
[CH2]C(=O)C(O)c1ccco1	[CH2-]C(=O)C(O)c1ccco1	2.427
CC(=O)[C](O)c1ccco1	CC(=O)[C-](O)c1ccco1	1.606
CC(=O)C([O])c1ccco1	CC(=O)C([O-])c1ccco1	2.668
[CH2]C(=O)C(O)c1ccncc1	[CH2-]C(=O)C(O)c1ccncc1	2.644
CC(=O)[C](O)c1ccncc1	CC(=O)[C-](O)c1ccncc1	2.132
CC(=O)C([O])c1ccncc1	CC(=O)C([O-])c1ccncc1	2.889
[CH2]C(=O)CC(=O)C(O)c1ccc(C)cc1	[CH2-]C(=O)CC(=O)C(O)c1ccc(C)cc1	2.863
CC(=O)[CH]C(=O)C(O)c1ccc(C)cc1	CC(=O)[CH-]C(=O)C(O)c1ccc(C)cc1	3.272
CC(=O)CC(=O)[C](O)c1ccc(C)cc1	CC(=O)CC(=O)[C-](O)c1ccc(C)cc1	2.104
CC(=O)CC(=O)C([O])c1ccc(C)cc1	CC(=O)CC(=O)C([O-])c1ccc(C)cc1	3.058
[CH2]C(=O)CCC(=O)C(O)NC(C)=O	[CH2-]C(=O)CCC(=O)C(O)NC(C)=O	2.816
CC(=O)[CH]CC(=O)C(O)NC(C)=O	CC(=O)[CH-]CC(=O)C(O)NC(C)=O	2.816
CC(=O)C[CH]C(=O)C(O)NC(C)=O	CC(=O)C[CH-]C(=O)C(O)NC(C)=O	2.768
CC(=O)CCC(=O)[C](O)NC(C)=O	CC(=O)CCC(=O)[C-](O)NC(C)=O	1.489
CC(=O)CCC(=O)C([O])NC(C)=O	CC(=O)CCC(=O)C([O-])NC(C)=O	3.054
CC(=O)CCC(=O)C(O)[N]C(C)=O	CC(=O)CCC(=O)C(O)[N-]C(C)=O	3.490
[CH2]C(=O)NC(O)C(=O)CCC(C)=O	[CH2-]C(=O)NC(O)C(=O)CCC(C)=O	2.105
[CH2]C(=O)NC(O)C(=O)CC(C)C	[CH2-]C(=O)NC(O)C(=O)CC(C)C	2.168
CC(=O)[N]C(O)C(=O)CC(C)C	CC(=O)[N-]C(O)C(=O)CC(C)C	3.436
CC(=O)N[C](O)C(=O)CC(C)C	CC(=O)N[C-](O)C(=O)CC(C)C	1.368
CC(=O)NC([O])C(=O)CC(C)C	CC(=O)NC([O-])C(=O)CC(C)C	2.915
CC(=O)NC(O)C(=O)[CH]C(C)C	CC(=O)NC(O)C(=O)[CH-]C(C)C	2.371
[CH2]C(=O)NC(O)C(=O)CP(C)C	[CH2-]C(=O)NC(O)C(=O)CP(C)C	2.222
CC(=O)[N]C(O)C(=O)CP(C)C	CC(=O)[N-]C(O)C(=O)CP(C)C	3.536
CC(=O)N[C](O)C(=O)CP(C)C	CC(=O)N[C-](O)C(=O)CP(C)C	1.544
CC(=O)NC([O])C(=O)CP(C)C	CC(=O)NC([O-])C(=O)CP(C)C	2.925
CC(=O)NC(O)C(=O)[CH]P(C)C	CC(=O)NC(O)C(=O)[CH-]P(C)C	2.624
[CH2]C(=O)NC(O)C(C)=O	[CH2-]C(=O)NC(O)C(C)=O	2.227
CC(=O)[N]C(O)C(C)=O	CC(=O)[N-]C(O)C(C)=O	3.303
CC(=O)N[C](O)C(C)=O	CC(=O)N[C-](O)C(C)=O	1.497
CC(=O)NC([O])C(C)=O	CC(=O)NC([O-])C(C)=O	2.884
[CH2]C(=O)C(O)NC(C)=O	[CH2-]C(=O)C(O)NC(C)=O	2.496